Geometry (computed, gas phase, Å, at the energy minimum)

25
C11H9NO4
C 1.784 1.130 1.125
O 1.680 1.106 -1.285
C 3.804 -0.790 0.999
C 2.216 0.622 -0.091
H 3.835 -0.666 3.141
C -0.546 0.116 -0.822
H 1.004 1.876 1.152
C 3.380 -0.304 2.231
H 2.045 1.038 3.246
H -0.466 -0.413 0.105
O -0.091 1.387 -2.598
H -4.753 -1.972 -1.023
N -1.445 1.031 -2.716
H -5.251 -1.205 0.509
C 3.218 -0.329 -0.175
O -2.932 -0.113 0.689
H 3.527 -0.691 -1.145
C 0.393 0.836 -1.488
C 2.373 0.654 2.291
C -3.474 -0.422 -0.332
H -5.468 -0.368 -1.050
C -1.672 0.295 -1.663
H 4.588 -1.531 0.949
O -2.917 -0.251 -1.573
C -4.830 -1.036 -0.475

Structure: CC(=O)Oc1cc(Oc2ccccc2)on1

14
C5H5NO3
H 2.659 0.037 -2.335
C 1.071 -0.091 -0.945
C -0.692 0.252 0.575
H -2.689 -1.340 2.521
O 1.050 -1.277 -0.816
O -1.431 1.215 1.125
O 0.217 0.761 -0.281
C -1.047 -0.979 1.023
H -0.632 -1.928 0.756
H 2.549 1.410 -1.203
N -2.345 0.614 2.001
H 1.401 1.286 -2.527
C -2.099 -0.667 1.923
C 1.986 0.708 -1.815

Structure: CC(=O)Oc1ccno1